Enthalpies of isomers, computed (gas phase, 298.15 K, from a machine-learned potential, ±0.4 kcal/mol)

C8H18N3O2PS2:

isomer,enthalpy above the lowest of these (kcal/mol)
C[P@@](CN)[C@@H]1CC[C@H]2SN[C@H](S(N)(=O)=O)[C@@H]12,0.0
C[P@@](CN)[C@@H]1CC[C@@H]2SN[C@H](S(N)(=O)=O)[C@H]21,12.1
C[P@@](CN)[C@@H]1CC[C@H]2SN[C@H](S(N)(=O)=O)[C@H]12,15.9
C[P@@](CN)[C@H]1CC[C@@H]2SN[C@@H](S(N)(=O)=O)[C@H]21,16.2

C7H15NO2:

isomer,enthalpy above the lowest of these (kcal/mol)
CCCC(=N)OCCCO,0.0
CC(=O)CC[C@@H](O)N(C)C,3.6
CO[C@@H]1CCC[C@@H](CN)O1,5.0
COC/C=C(\O)CN(C)C,30.4